Geometry (computed, isolated molecules, Å, at the energy minimum)

24
C10H11NO2
H 0.0952 -0.9736 2.3697
C 0.8359 0.5509 1.0951
C -1.9139 -1.4292 -1.6878
C -0.9008 -1.0833 0.4802
C 3.0727 2.3327 -0.9568
N 1.9745 0.7866 0.5880
C 0.3357 -0.8423 1.3132
H 0.1960 -1.2197 -1.3597
C -0.7845 -1.2434 -0.9011
C 2.3478 2.1724 0.3716
C -3.3014 -1.2871 0.2719
H 0.1535 1.3646 1.3627
O 3.2748 3.4012 -1.4589
H -2.2680 -0.9827 2.1290
H 1.1292 -1.5406 1.0514
H -4.2786 -1.3019 0.7333
H -1.8105 -1.5543 -2.7562
H 1.5055 2.8665 0.3911
H 3.0572 2.4737 1.1446
C -2.1674 -1.1041 1.0581
H -4.0550 -1.5934 -1.7146
H 3.1861 0.4721 -0.9181
C -3.1764 -1.4504 -1.1021
O 3.4923 1.1852 -1.5045

Structure: O=C(O)C/N=C/Cc1ccccc1